Computed positions (Å) and forces (eV/Å, ±0.009), distorted molecules. Atoms in the order of the SMILES, hydrogens last

CC(=O)N/C=C\C(=O)OCNC(C)=O

Energy above the relaxed shape: 10.913 eV

atom,x (Å),y (Å),z (Å),Fx (eV/Å),Fy (eV/Å),Fz (eV/Å)
C1,0.141,3.852,2.674,-1.970,-4.461,1.941
C2,0.437,3.809,1.252,5.156,0.946,-4.355
O3,0.892,4.864,0.660,-2.416,-3.505,1.479
N4,0.672,2.492,0.632,-0.070,3.447,-1.658
C5,0.931,2.402,-0.978,-1.149,-2.626,12.099
C6,0.899,1.319,-1.486,2.130,-11.622,-2.206
C7,1.112,-0.202,-0.732,0.531,11.098,-14.166
O8,0.836,-0.318,0.291,-3.741,-1.524,18.588
O9,1.162,-1.112,-1.571,0.758,-3.843,-1.821
C10,1.029,-2.253,-0.724,1.117,-10.153,-4.568
N11,-0.353,-2.915,-0.450,9.178,8.138,6.521
C12,-1.118,-3.359,-1.313,-9.213,-1.479,3.359
C13,-2.536,-3.489,-0.651,-0.467,-0.677,0.860
O14,-1.058,-3.946,-2.291,2.812,-2.364,-7.151
H15,0.508,2.739,3.208,-1.701,2.852,-1.566
H16,0.720,4.498,3.258,0.654,1.542,0.169
H17,-0.983,4.060,2.758,1.599,-0.514,0.502
H18,0.434,1.698,1.162,-0.366,-0.986,0.352
H19,0.867,3.276,-1.103,-0.367,12.148,-3.550
H20,1.163,1.102,-2.438,0.184,0.148,-3.243
H21,1.172,-3.102,-1.642,1.138,1.931,2.373
H22,1.750,-2.552,0.183,-1.556,1.623,-2.339
H23,-0.516,-2.301,0.362,-2.213,-1.342,-0.638
H24,-2.577,-3.414,0.470,-0.110,1.328,-1.023
H25,-2.801,-4.555,-0.662,0.042,0.180,-0.990
H26,-3.222,-2.909,-1.301,0.040,-0.284,1.029

CC(=O)OCSSCN(C)C

Energy above the relaxed shape: 3.936 eV

atom,x (Å),y (Å),z (Å),Fx (eV/Å),Fy (eV/Å),Fz (eV/Å)
C1,0.592,-3.548,1.369,5.908,-0.203,3.240
C2,-0.457,-3.011,0.776,-12.435,-11.106,-6.345
O3,-1.485,-4.069,0.262,4.810,4.301,2.420
O4,-0.872,-1.921,0.517,0.834,7.614,0.243
C5,-2.076,-1.558,-0.168,-0.576,-0.380,-0.298
S6,-2.186,0.224,-0.276,0.120,-0.044,0.082
S7,-0.753,0.642,-1.662,-0.003,-0.002,-0.040
C8,0.782,0.857,-0.621,0.019,0.055,0.008
N9,1.105,2.181,-0.208,-0.009,-0.037,-0.012
C10,1.428,3.061,-1.317,0.043,-0.007,-0.007
C11,0.114,2.773,0.670,-0.023,0.010,0.021
H12,0.762,-4.619,1.377,-0.725,0.200,-0.405
H13,1.414,-3.035,0.877,1.019,-0.068,0.420
H14,0.531,-3.175,2.390,0.665,-0.041,0.476
H15,-2.081,-2.000,-1.160,0.174,-0.158,0.130
H16,-2.945,-1.902,0.393,0.197,-0.157,0.059
H17,1.581,0.466,-1.251,-0.008,0.000,-0.009
H18,0.636,0.207,0.239,0.006,0.018,0.018
H19,0.562,3.257,-1.961,-0.012,0.003,-0.006
H20,2.218,2.613,-1.920,-0.020,0.012,0.009
H21,1.788,4.010,-0.925,-0.001,-0.009,-0.002
H22,-0.098,2.095,1.495,0.008,0.009,-0.006
H23,-0.830,2.989,0.151,0.013,-0.004,0.003
H24,0.507,3.706,1.070,-0.005,-0.012,-0.002